# Bonds broken and formed (computed, gas phase, 298.15 K, bond dissociation enthalpies in kJ/mol, from a machine-learned potential, ±2 kJ/mol)

O=C(NCCO)c1ccccc1 + [H][H] → O + CCNC(=O)c1ccccc1: ΔH -83.9 kJ/mol
  broken: O-C in O=C(NCCO)c1ccccc1 404.8, H-H in [H][H] 435.4
  formed: O-H in O 496.4, C-H in CCNC(=O)c1ccccc1 427.7

O=C(NCCl)c1ccccc1 + Cl → O=C(NCCl)c1ccc(Cl)cc1 + [H][H]: ΔH 63.4 kJ/mol
  broken: C-H in O=C(NCCl)c1ccccc1 472.8, Cl-H in Cl 431.1
  formed: C-Cl in O=C(NCCl)c1ccc(Cl)cc1 405.1, H-H in [H][H] 435.4